**Conformers (calculated, isolated molecules, atoms numbered as in the SMILES, hydrogens last, ±0.1 kcal/mol)**

NC(=O)COc1cccc(C=O)c1:

conformer: shape | ΔE (kcal/mol)
- 1: H14-N1-C2-O3 180°; N1-C2-C4-O5 0°; C2-C4-O5-C6 -180°; C4-O5-C6-C7 180°; C9-C10-C11-O12 -180° | 0.00
- 2: H14-N1-C2-O3 176°; N1-C2-C4-O5 24°; C2-C4-O5-C6 75°; C4-O5-C6-C7 -4°; C9-C10-C11-O12 -179° | 0.45
- 3: H14-N1-C2-O3 -4°; N1-C2-C4-O5 -17°; C2-C4-O5-C6 -79°; C4-O5-C6-C7 -174°; C9-C10-C11-O12 179° | 0.51
- 4: H14-N1-C2-O3 -1°; N1-C2-C4-O5 0°; C2-C4-O5-C6 -180°; C4-O5-C6-C7 0°; C9-C10-C11-O12 0° | 0.64
- 5: H14-N1-C2-O3 0°; N1-C2-C4-O5 -1°; C2-C4-O5-C6 180°; C4-O5-C6-C7 -180°; C9-C10-C11-O12 0° | 0.69

CC#CC[C@](N)(O)[N+](=O)[O-]:

- 1: C3-C4-C5-N6 -179°; C4-C5-N6-H16 63°; C4-C5-O7-H18 -75°; C4-C5-N8-O9 -73° | 0.00
- 2: C3-C4-C5-N6 -58°; C4-C5-N6-H16 155°; C4-C5-O7-H18 120°; C4-C5-N8-O9 -146° | 1.60
- 3: C3-C4-C5-N6 -58°; C4-C5-N6-H16 36°; C4-C5-O7-H18 121°; C4-C5-N8-O9 -146° | 1.61
- 4: C3-C4-C5-N6 56°; C4-C5-N6-H16 -56°; C4-C5-O7-H18 178°; C4-C5-N8-O9 125° | 2.23
- 5: C3-C4-C5-N6 -172°; C4-C5-N6-H16 -73°; C4-C5-O7-H18 -158°; C4-C5-N8-O9 132° | 3.05

CS(=O)(=O)C(O)(O)COC(F)(F)F:

- 1: C1-S2-C5-O6 -32°; S2-C5-O6-H17 -152°; S2-C5-O7-H18 36°; S2-C5-C8-O9 -67°; C5-C8-O9-C10 171°; hydrogen bond O7-H···O3 2.07 Å | 0.00
- 2: C1-S2-C5-O6 -153°; S2-C5-O6-H17 46°; S2-C5-O7-H18 177°; S2-C5-C8-O9 -169°; C5-C8-O9-C10 -171°; hydrogen bond O6-H···O4 2.19 Å | 0.44
- 3: C1-S2-C5-O6 -85°; S2-C5-O6-H17 -45°; S2-C5-O7-H18 -42°; S2-C5-C8-O9 57°; C5-C8-O9-C10 176°; hydrogen bond O6-H···O3 2.21 Å; hydrogen bond O7-H···O4 2.19 Å | 0.76
- 4: C1-S2-C5-O6 33°; S2-C5-O6-H17 159°; S2-C5-O7-H18 -37°; S2-C5-C8-O9 66°; C5-C8-O9-C10 89°; hydrogen bond O7-H···O4 2.09 Å | 2.00

CS(=O)(=O)[C@H]1CC[C@H]1C1CC1:

- 1: C1-S2-C5-C6 -177°; C7-C8-C9-C10 -162° | 0.00
- 2: C1-S2-C5-C6 74°; C7-C8-C9-C10 -168° | 1.04
- 3: C1-S2-C5-C6 -170°; C7-C8-C9-C10 -88° | 1.15
- 4: C1-S2-C5-C6 -169°; C7-C8-C9-C10 -39° | 1.48
- 5: C1-S2-C5-C6 76°; C7-C8-C9-C10 -44° | 1.52